Effects of one substituent, calculated (isolated molecules, 298.15 K, machine-learned potential, ±0.5 kcal/mol):

**Bond dissociation enthalpy**

substituent,molecule,product,bond dissociation enthalpy (kcal/mol)
H,NCc1c[nH]c2ccccc12,NCC1=C[N]c2ccccc21 + [H],90.7
acetyl,CC(=O)c1ccc2c(CN)c[nH]c2c1,CC(=O)c1ccc2c(c1)[N]C=C2CN + [H],91.9
chloro,NCc1c[nH]c2cc(Cl)ccc12,NCC1=C[N]c2cc(Cl)ccc21 + [H],90.6
aminomethyl,NCc1ccc2c(CN)c[nH]c2c1,NCC1=C[N]c2cc(CN)ccc21 + [H],90.5
cyano,N#Cc1ccc2c(CN)c[nH]c2c1,N#Cc1ccc2c(c1)[N]C=C2CN + [H],92.1
hydroxy,NCc1c[nH]c2cc(O)ccc12,NCC1=C[N]c2cc(O)ccc21 + [H],88.5
phenyl,NCc1c[nH]c2cc(-c3ccccc3)ccc12,NCC1=C[N]c2cc(-c3ccccc3)ccc21 + [H],89.9
hydroxymethyl,NCc1c[nH]c2cc(CO)ccc12,NCC1=C[N]c2cc(CO)ccc21 + [H],90.7

substituent,molecule,product,bond dissociation enthalpy (kcal/mol)
formyl,CS(=O)(=O)CC(=O)CC=O,[CH2]S(C)(=O)=O + O=[C]CC=O,87.0
nitro,CS(=O)(=O)CC(=O)C[N+](=O)[O-],[CH2]S(C)(=O)=O + O=[C]C[N+](=O)[O-],86.4
carbamoyl,CS(=O)(=O)CC(=O)CC(N)=O,[CH2]S(C)(=O)=O + NC(=O)C[C]=O,87.0
H,CC(=O)CS(C)(=O)=O,C[C]=O + [CH2]S(C)(=O)=O,85.7
methoxycarbonyl,COC(=O)CC(=O)CS(C)(=O)=O,COC(=O)C[C]=O + [CH2]S(C)(=O)=O,87.5
acetyl,CC(=O)CC(=O)CS(C)(=O)=O,CC(=O)C[C]=O + [CH2]S(C)(=O)=O,87.2
cyclopropyl,CS(=O)(=O)CC(=O)CC1CC1,[CH2]S(C)(=O)=O + O=[C]CC1CC1,86.5
trifluoromethoxy,CS(=O)(=O)CC(=O)COC(F)(F)F,[CH2]S(C)(=O)=O + O=[C]COC(F)(F)F,86.8

**Oxime formation with NO**

substituent,molecule,product,reaction enthalpy (kcal/mol)
bromo,CC(C)(C)CC(=O)CBr,CC(C)(C)CC(CBr)=NO + O,-12.5
chloro,CC(C)(C)CC(=O)CCl,CC(C)(C)CC(CCl)=NO + O,-12.2
isopropyl,CC(C)CC(=O)CC(C)(C)C,CC(C)CC(CC(C)(C)C)=NO + O,-10.0
dimethylamino,CN(C)CC(=O)CC(C)(C)C,CN(C)CC(CC(C)(C)C)=NO + O,-11.5
phenyl,CC(C)(C)CC(=O)Cc1ccccc1,CC(C)(C)CC(Cc1ccccc1)=NO + O,-10.7
ethynyl,C#CCC(=O)CC(C)(C)C,C#CCC(CC(C)(C)C)=NO + O,-10.7
benzyl,CC(C)(C)CC(=O)CCc1ccccc1,CC(C)(C)CC(CCc1ccccc1)=NO + O,-9.9
acetoxy,CC(=O)OCC(=O)CC(C)(C)C,CC(=O)OCC(CC(C)(C)C)=NO + O,-9.1